Calculated conformers (gas phase, atoms numbered as in the SMILES, hydrogens last, from a machine-learned potential, ±0.4 kJ/mol):

CN[C@H]1CCC[C@H]([N+](=O)[O-])N1

{"conformer": "1", "shape": "C1-N2-C3-C4 174°; C6-C7-N8-O9 -144°; N2 on C3 equatorial; N8 on C7 axial", "relative_energy_kj_per_mol": 0.00}
{"conformer": "2", "shape": "C1-N2-C3-C4 -47°; C6-C7-N8-O9 -134°; N2 on C3 equatorial; N8 on C7 axial", "relative_energy_kj_per_mol": 5.22}
{"conformer": "3", "shape": "C1-N2-C3-C4 161°; C6-C7-N8-O9 35°; N2 on C3 equatorial; N8 on C7 axial", "relative_energy_kj_per_mol": 10.18}
{"conformer": "4", "shape": "C1-N2-C3-C4 169°; C6-C7-N8-O9 -86°; N2 on C3 axial; N8 on C7 equatorial", "relative_energy_kj_per_mol": 16.01}
{"conformer": "5", "shape": "C1-N2-C3-C4 68°; C6-C7-N8-O9 90°; N2 on C3 axial; N8 on C7 equatorial", "relative_energy_kj_per_mol": 17.48}

CN[C@H]1CCC[C@@H]([N+](=O)[O-])N1

{"conformer": "1", "shape": "C1-N2-C3-C4 174°; C6-C7-N8-O9 -180°; N2 on C3 axial; N8 on C7 axial", "relative_energy_kj_per_mol": 0.00}
{"conformer": "2", "shape": "C1-N2-C3-C4 176°; C6-C7-N8-O9 170°; N2 on C3 equatorial; N8 on C7 equatorial", "relative_energy_kj_per_mol": 9.55}
{"conformer": "3", "shape": "C1-N2-C3-C4 68°; C6-C7-N8-O9 -92°; N2 on C3 equatorial; N8 on C7 equatorial", "relative_energy_kj_per_mol": 11.94}
{"conformer": "4", "shape": "C1-N2-C3-C4 -65°; C6-C7-N8-O9 -13°; N2 on C3 equatorial; N8 on C7 equatorial", "relative_energy_kj_per_mol": 15.88}
{"conformer": "5", "shape": "C1-N2-C3-C4 166°; C6-C7-N8-O9 -20°; N2 on C3 equatorial; N8 on C7 equatorial", "relative_energy_kj_per_mol": 20.47}

CNC1CCCC1

{"conformer": "1", "shape": "C1-N2-C3-C4 79°", "relative_energy_kj_per_mol": 0.00}
{"conformer": "2", "shape": "C1-N2-C3-C4 -71°", "relative_energy_kj_per_mol": 1.59}
{"conformer": "3", "shape": "C1-N2-C3-C4 177°", "relative_energy_kj_per_mol": 5.14}
{"conformer": "4", "shape": "C1-N2-C3-C4 55°", "relative_energy_kj_per_mol": 10.86}
{"conformer": "5", "shape": "C1-N2-C3-C4 -54°", "relative_energy_kj_per_mol": 15.46}